## Conformers, computed (isolated molecules, atoms numbered as in the SMILES, hydrogens last, machine-learned potential, ±0.4 kJ/mol)

### O=C(O)c1cccc(/C=C\CC2CC2)c1

conformer,shape,relative energy (kJ/mol)
1,O1-C2-O3-H16 0°; O1-C2-C4-C5 179°; C7-C8-C9-C10 -140°; C9-C10-C11-C12 130°; C10-C11-C12-C13 -152°,0.00
2,O1-C2-O3-H16 0°; O1-C2-C4-C5 1°; C7-C8-C9-C10 -140°; C9-C10-C11-C12 133°; C10-C11-C12-C13 -84°,0.16
3,O1-C2-O3-H16 0°; O1-C2-C4-C5 -179°; C7-C8-C9-C10 42°; C9-C10-C11-C12 -111°; C10-C11-C12-C13 -83°,0.48
4,O1-C2-O3-H16 0°; O1-C2-C4-C5 -178°; C7-C8-C9-C10 -44°; C9-C10-C11-C12 -127°; C10-C11-C12-C13 153°,0.96

### O=C(O)c1cccc(/C=C/C[N+](=O)[O-])c1

conformer,shape,relative energy (kJ/mol)
1,O1-C2-O3-H16 0°; O1-C2-C4-C5 179°; C7-C8-C9-C10 -7°; C9-C10-C11-N12 -117°; C10-C11-N12-O13 -61°,0.00
2,O1-C2-O3-H16 0°; O1-C2-C4-C5 -180°; C7-C8-C9-C10 -13°; C9-C10-C11-N12 -119°; C10-C11-N12-O13 -56°,0.00
3,O1-C2-O3-H16 0°; O1-C2-C4-C5 0°; C7-C8-C9-C10 180°; C9-C10-C11-N12 -117°; C10-C11-N12-O13 117°,0.57
4,O1-C2-O3-H16 0°; O1-C2-C4-C5 -178°; C7-C8-C9-C10 -169°; C9-C10-C11-N12 -117°; C10-C11-N12-O13 116°,0.59
5,O1-C2-O3-H16 0°; O1-C2-C4-C5 0°; C7-C8-C9-C10 175°; C9-C10-C11-N12 -118°; C10-C11-N12-O13 125°,0.64